**Computed tautomers (gas phase, 298.15 K, from a machine-learned potential, ±1.7 kJ/mol)**

tautomer A: tautomer B; ΔH (A to B) (kJ/mol); ΔG (A to B) (kJ/mol)
- CC(=NO)C(F)(F)F: CC(N=O)C(F)(F)F; 64.1; 64.3
- COCC=CCC(=O)O: COCC=CC=C(O)O; 73.1; 79.0
- O=C=CCB(O)O: OC#CCB(O)O; 115.1; 110.9
- COC(=O)CC(C)Cl: COC(O)=CC(C)Cl; 102.7; 102.5
- CC(Cl)CC[N+](=O)[O-]: CC(Cl)CC=[N+]([O-])O; 47.6; 46.3
- C=CCC=CC(=O)CN: C=CC=CC=C(O)CN; 0.5; 6.1
- C=CCC=CC(=O)CN: C=CC=CCC(O)C=N; 24.2; 28.9
- C=CCC=CC(=O)CN: CC=CC=CC(=O)CN; -30.9; -30.6
- C=CCC=CC(=O)CN: C=CCC=CC(O)C=N; 40.0; 43.7